Computed geometry (isolated molecules, Å, at the energy minimum)

C=C(C)[C@@H]1O[C@@H]1C(=O)O, C6H8O3

17
C6H8O3
C -0.789 1.530 -0.049
C 0.238 0.797 -0.480
C 0.763 0.838 -1.883
C 0.984 -0.095 0.445
O 0.955 -1.511 0.159
C 0.350 -1.042 1.368
C -1.145 -1.182 1.436
O -1.774 -0.844 2.399
O -1.706 -1.721 0.350
H -1.306 2.203 -0.718
H -1.138 1.475 0.973
H 0.190 1.531 -2.493
H 0.718 -0.151 -2.339
H 1.810 1.148 -1.895
H 1.981 0.241 0.714
H 0.859 -1.307 2.286
H -0.988 -1.911 -0.274

Rotational constants (GHz): 2.702, 1.290, 1.124

C=C(C)[C@@H]1O[C@H]1C(=O)O, C6H8O3

17
C6H8O3
C 0.760 -1.873 -0.980
C -0.049 -1.234 -0.136
C -0.719 -1.875 1.041
C -0.350 0.209 -0.310
O 0.311 0.907 -1.367
C 0.666 1.238 -0.021
C 0.227 2.597 0.439
O 0.528 3.047 1.506
O -0.555 3.244 -0.437
H 0.982 -2.921 -0.843
H 1.208 -1.357 -1.817
H -0.430 -1.381 1.970
H -1.804 -1.799 0.959
H -0.452 -2.927 1.111
H -1.388 0.499 -0.176
H 1.648 0.921 0.303
H -0.584 2.706 -1.243

Rotational constants (GHz): 3.453, 0.944, 0.840

C=C(C)[C@@H]1O[C@@H]1C(=O)OC, C7H10O3

20
C7H10O3
C -1.232 -1.061 1.018
C -0.114 -1.444 0.402
C -0.068 -2.437 -0.720
C 1.209 -0.893 0.791
O 1.259 0.160 1.747
C 1.632 0.469 0.415
C 0.730 1.326 -0.416
O 0.897 1.455 -1.603
O -0.236 1.913 0.284
C -1.139 2.696 -0.507
H -2.189 -1.468 0.723
H -1.201 -0.336 1.816
H 0.361 -1.986 -1.616
H 0.556 -3.293 -0.457
H -1.065 -2.799 -0.957
H 2.005 -1.625 0.898
H 2.685 0.662 0.246
H -1.631 2.067 -1.243
H -1.857 3.104 0.195
H -0.601 3.491 -1.017

Rotational constants (GHz): 1.911, 1.014, 0.953

C=C(C)[C@@H]1O[C@H]1C(=O)OC, C7H10O3

20
C7H10O3
C 1.627 1.034 2.401
C 1.623 0.791 1.091
C 2.816 0.304 0.324
C 0.396 0.991 0.279
O -0.790 1.384 0.944
C -0.753 0.072 0.402
C -1.617 -0.149 -0.797
O -1.898 0.692 -1.609
O -2.011 -1.428 -0.859
C -2.811 -1.742 -2.006
H 0.737 1.394 2.896
H 2.519 0.879 2.990
H 3.672 0.170 0.980
H 3.088 1.014 -0.459
H 2.602 -0.647 -0.165
H 0.523 1.458 -0.694
H -0.706 -0.732 1.124
H -2.254 -1.544 -2.918
H -3.717 -1.143 -2.005
H -3.045 -2.796 -1.918

Rotational constants (GHz): 3.032, 0.660, 0.622

C=C(C)[C@@H]1O[C@@H]1C(C)(C)C, C9H16O

26
C9H16O
C -0.372 -2.636 0.933
C 0.619 -1.747 0.890
C 1.957 -2.021 0.274
C 0.490 -0.418 1.543
O -0.814 0.078 1.846
C 0.005 0.839 0.950
C -0.496 1.127 -0.450
C -1.579 2.199 -0.307
C -1.085 -0.079 -1.171
C 0.678 1.688 -1.252
H -1.316 -2.384 1.394
H -0.258 -3.618 0.496
H 2.140 -1.350 -0.567
H 2.760 -1.852 0.995
H 2.024 -3.047 -0.080
H 1.197 -0.287 2.361
H 0.402 1.738 1.421
H -2.415 1.819 0.279
H -1.188 3.087 0.192
H -1.951 2.496 -1.288
H -1.866 -0.548 -0.575
H -0.330 -0.830 -1.393
H -1.522 0.252 -2.115
H 1.461 0.940 -1.378
H 0.342 1.998 -2.242
H 1.115 2.558 -0.758

Rotational constants (GHz): 2.059, 0.948, 0.868

C=C(C)[C@@H]1O[C@H]1C(C)(C)C, C9H16O

26
C9H16O
C 1.366 -2.745 -1.248
C 1.671 -1.653 -0.548
C 3.024 -1.008 -0.557
C 0.660 -0.975 0.302
O -0.660 -1.520 0.323
C -0.468 -0.244 -0.292
C -1.167 0.946 0.327
C -0.970 1.000 1.838
C -2.657 0.816 0.010
C -0.604 2.209 -0.321
H 0.375 -3.172 -1.194
H 2.103 -3.223 -1.878
H 2.958 0.030 -0.888
H 3.705 -1.539 -1.218
H 3.455 -0.998 0.446
H 1.013 -0.648 1.275
H -0.535 -0.288 -1.378
H -1.601 1.782 2.262
H -1.245 0.052 2.298
H 0.063 1.231 2.099
H -3.065 -0.088 0.462
H -2.823 0.765 -1.067
H -3.206 1.674 0.398
H 0.464 2.307 -0.123
H -0.752 2.196 -1.402
H -1.105 3.093 0.075

Rotational constants (GHz): 2.409, 0.776, 0.706